Conformers (calculated, isolated molecules, atoms numbered as in the SMILES, hydrogens last, ±0.1 kcal/mol)

C#C[C@H]1CCC[C@@H]1NC(C)=O

conformer: shape | energy above the lowest (kcal/mol)
1: C6-C7-N8-C9 -58°; C7-N8-C9-C10 -175° | 0.00
2: C6-C7-N8-C9 72°; C7-N8-C9-C10 172° | 0.48
3: C6-C7-N8-C9 171°; C7-N8-C9-C10 -176° | 0.73
4: C6-C7-N8-C9 -66°; C7-N8-C9-C10 -178° | 0.78

N#CN(CO)C(=O)O

1: C2-N3-C4-O5 -75°; N3-C4-O5-H11 76°; C2-N3-C6-O7 174°; N3-C6-O8-H12 -179° | 0.00
2: C2-N3-C4-O5 -97°; N3-C4-O5-H11 -76°; C2-N3-C6-O7 -7°; N3-C6-O8-H12 179° | 1.02
3: C2-N3-C4-O5 -81°; N3-C4-O5-H11 75°; C2-N3-C6-O7 -6°; N3-C6-O8-H12 180° | 1.24
4: C2-N3-C4-O5 -101°; N3-C4-O5-H11 -73°; C2-N3-C6-O7 171°; N3-C6-O8-H12 1° | 1.31
5: C2-N3-C4-O5 -79°; N3-C4-O5-H11 -175°; C2-N3-C6-O7 176°; N3-C6-O8-H12 -179° | 2.26

C=C[C@]1(C(F)(F)NC(C)=O)O[C@H](C)CC[C@H]1C(F)F

1: C1-C2-C3-C4 129°; C2-C3-C4-F5 167°; C3-C4-N7-C8 177°; C4-N7-C8-C9 -7°; C15-C16-C17-F18 -71°; C2 on C3 equatorial; C4 on C3 axial; C13 on C12 equatorial; C17 on C16 equatorial | 0.00
2: C1-C2-C3-C4 128°; C2-C3-C4-F5 51°; C3-C4-N7-C8 178°; C4-N7-C8-C9 -180°; C15-C16-C17-F18 -179°; C2 on C3 equatorial; C4 on C3 axial; C13 on C12 equatorial; C17 on C16 equatorial | 3.85
3: C1-C2-C3-C4 129°; C2-C3-C4-F5 59°; C3-C4-N7-C8 82°; C4-N7-C8-C9 -165°; C15-C16-C17-F18 44°; C2 on C3 equatorial; C4 on C3 axial; C13 on C12 equatorial; C17 on C16 equatorial | 4.72
4: C1-C2-C3-C4 126°; C2-C3-C4-F5 63°; C3-C4-N7-C8 -94°; C4-N7-C8-C9 -165°; C15-C16-C17-F18 -56°; C2 on C3 equatorial; C4 on C3 axial; C13 on C12 equatorial; C17 on C16 equatorial | 6.02
5: C1-C2-C3-C4 119°; C2-C3-C4-F5 168°; C3-C4-N7-C8 -91°; C4-N7-C8-C9 -12°; C15-C16-C17-F18 -178°; C2 on C3 equatorial; C4 on C3 axial; C13 on C12 equatorial; C17 on C16 equatorial | 6.26

C=C[C@]1(C(F)(F)NC(C)=O)O[C@@H](C)CC[C@@H]1C(F)F

1: C1-C2-C3-C4 90°; C2-C3-C4-F5 61°; C3-C4-N7-C8 177°; C4-N7-C8-C9 23°; C15-C16-C17-F18 -52°; C2 on C3 axial; C4 on C3 equatorial; C13 on C12 equatorial; C17 on C16 equatorial | 0.00
2: C1-C2-C3-C4 91°; C2-C3-C4-F5 58°; C3-C4-N7-C8 78°; C4-N7-C8-C9 26°; C15-C16-C17-F18 -50°; C2 on C3 axial; C4 on C3 equatorial; C13 on C12 equatorial; C17 on C16 equatorial | 2.66
3: C1-C2-C3-C4 88°; C2-C3-C4-F5 -66°; C3-C4-N7-C8 76°; C4-N7-C8-C9 28°; C15-C16-C17-F18 -75°; C2 on C3 axial; C4 on C3 equatorial; C13 on C12 equatorial; C17 on C16 equatorial | 4.28
4: C1-C2-C3-C4 -63°; C2-C3-C4-F5 52°; C3-C4-N7-C8 178°; C4-N7-C8-C9 -16°; C15-C16-C17-F18 174°; C2 on C3 axial; C4 on C3 equatorial; C13 on C12 equatorial; C17 on C16 equatorial | 4.33
5: C1-C2-C3-C4 126°; C2-C3-C4-F5 163°; C3-C4-N7-C8 180°; C4-N7-C8-C9 -10°; C15-C16-C17-F18 -63°; C2 on C3 equatorial; C4 on C3 axial; C13 on C12 axial; C17 on C16 axial | 4.59